Bond lengths and angles, calculated (gas phase, atoms numbered as in the SMILES, hydrogens last)

N[C@]1(OCBr)C[C@H](C(F)F)[C@@H]1C(=O)Cl:

{"bond": "N1-C2", "length_angstrom": 1.424}
{"bond": "C2-O3", "length_angstrom": 1.420}
{"bond": "O3-C4", "length_angstrom": 1.375}
{"bond": "C4-Br5", "length_angstrom": 1.980}
{"bond": "C2-C6", "length_angstrom": 1.547}
{"bond": "C6-C7", "length_angstrom": 1.547}
{"bond": "C7-C8", "length_angstrom": 1.506}
{"bond": "C8-F9", "length_angstrom": 1.359}
{"bond": "C8-F10", "length_angstrom": 1.367}
{"bond": "C7-C11", "length_angstrom": 1.548}
{"bond": "C11-C12", "length_angstrom": 1.492}
{"bond": "C12=O13", "length_angstrom": 1.185}
{"bond": "C12-Cl14", "length_angstrom": 1.789}
{"bond": "C11-C2", "length_angstrom": 1.565}

{"angle": "N1-C2-O3", "value_degrees": 110.6}
{"angle": "N1-C2-C6", "value_degrees": 113.4}
{"angle": "N1-C2-C11", "value_degrees": 119.8}
{"angle": "O3-C2-C6", "value_degrees": 116.2}
{"angle": "O3-C2-C11", "value_degrees": 107.2}
{"angle": "C6-C2-C11", "value_degrees": 88.1}
{"angle": "C2-O3-C4", "value_degrees": 117.3}
{"angle": "O3-C4-Br5", "value_degrees": 113.5}
{"angle": "C2-C6-C7", "value_degrees": 90.5}
{"angle": "C6-C7-C8", "value_degrees": 114.1}
{"angle": "C6-C7-C11", "value_degrees": 88.7}
{"angle": "C8-C7-C11", "value_degrees": 118.1}
{"angle": "C7-C8-F9", "value_degrees": 108.3}
{"angle": "C7-C8-F10", "value_degrees": 111.0}

N[C@]1(OCBr)C[C@@H](C(F)F)[C@H]1C(=O)Cl:

{"bond": "N1-C2", "length_angstrom": 1.425}
{"bond": "C2-O3", "length_angstrom": 1.431}
{"bond": "O3-C4", "length_angstrom": 1.368}
{"bond": "C4-Br5", "length_angstrom": 1.988}
{"bond": "C2-C6", "length_angstrom": 1.540}
{"bond": "C6-C7", "length_angstrom": 1.541}
{"bond": "C7-C8", "length_angstrom": 1.501}
{"bond": "C8-F9", "length_angstrom": 1.361}
{"bond": "C8-F10", "length_angstrom": 1.361}
{"bond": "C7-C11", "length_angstrom": 1.550}
{"bond": "C11-C12", "length_angstrom": 1.501}
{"bond": "C12=O13", "length_angstrom": 1.188}
{"bond": "C12-Cl14", "length_angstrom": 1.773}
{"bond": "C11-C2", "length_angstrom": 1.561}

{"angle": "N1-C2-O3", "value_degrees": 114.3}
{"angle": "N1-C2-C6", "value_degrees": 111.3}
{"angle": "N1-C2-C11", "value_degrees": 109.1}
{"angle": "O3-C2-C6", "value_degrees": 118.3}
{"angle": "O3-C2-C11", "value_degrees": 111.5}
{"angle": "C6-C2-C11", "value_degrees": 89.4}
{"angle": "C2-O3-C4", "value_degrees": 117.4}
{"angle": "O3-C4-Br5", "value_degrees": 114.3}
{"angle": "C2-C6-C7", "value_degrees": 87.4}
{"angle": "C6-C7-C8", "value_degrees": 118.2}
{"angle": "C6-C7-C11", "value_degrees": 89.8}
{"angle": "C8-C7-C11", "value_degrees": 120.1}
{"angle": "C7-C8-F9", "value_degrees": 108.6}
{"angle": "C7-C8-F10", "value_degrees": 109.3}

N[C@]1(OCBr)C[C@@H](C(F)F)[C@@H]1C(=O)Cl:

{"bond": "N1-C2", "length_angstrom": 1.424}
{"bond": "C2-O3", "length_angstrom": 1.427}
{"bond": "O3-C4", "length_angstrom": 1.372}
{"bond": "C4-Br5", "length_angstrom": 1.981}
{"bond": "C2-C6", "length_angstrom": 1.532}
{"bond": "C6-C7", "length_angstrom": 1.546}
{"bond": "C7-C8", "length_angstrom": 1.501}
{"bond": "C8-F9", "length_angstrom": 1.361}
{"bond": "C8-F10", "length_angstrom": 1.360}
{"bond": "C7-C11", "length_angstrom": 1.545}
{"bond": "C11-C12", "length_angstrom": 1.491}
{"bond": "C12=O13", "length_angstrom": 1.186}
{"bond": "C12-Cl14", "length_angstrom": 1.786}
{"bond": "C11-C2", "length_angstrom": 1.552}

{"angle": "N1-C2-O3", "value_degrees": 115.6}
{"angle": "N1-C2-C6", "value_degrees": 110.8}
{"angle": "N1-C2-C11", "value_degrees": 111.0}
{"angle": "O3-C2-C6", "value_degrees": 110.7}
{"angle": "O3-C2-C11", "value_degrees": 117.2}
{"angle": "C6-C2-C11", "value_degrees": 88.2}
{"angle": "C2-O3-C4", "value_degrees": 116.9}
{"angle": "O3-C4-Br5", "value_degrees": 113.1}
{"angle": "C2-C6-C7", "value_degrees": 88.6}
{"angle": "C6-C7-C8", "value_degrees": 117.1}
{"angle": "C6-C7-C11", "value_degrees": 88.0}
{"angle": "C8-C7-C11", "value_degrees": 117.5}
{"angle": "C7-C8-F9", "value_degrees": 110.4}
{"angle": "C7-C8-F10", "value_degrees": 109.0}